Calculated isomers (isolated molecules, 298.15 K)

**C8H15N3OS (±0.6 kcal/mol)**

isomer: enthalpy above the lowest of these (kcal/mol)
- CC[C@@H]1C[C@H](NO)[C@@H](C#N)N[C@@H]1S: 57.7
- COC[C@@](C)(CSC)c1cnn[nH]1: 49.4
- CC(=O)[C@@H]1NC[C@H]2NCNC[C@@H]2S1: 27.0
- CSC[C@@H](N(C)C)n1cncc1O: 34.4
- CC[C@@H](NO)c1n[nH]c(SC)c1C: 60.5
- O/N=C/[C@@]12CCSCN[C@@H]1CCN2: 65.0
- CC[C@@](C)(NCCO)c1cnsn1: 25.8
- NC(=O)[C@@]12CCSC[C@H]1CNCN2: 4.0
- NC(=O)[C@@]12CCNC[C@]1(N)SCC2: 0.0

**C8H16O (±0.19 kcal/mol)**

- CCCO/C=C\C(C)C: 1.1
- CCCO/C=C/C(C)C: 0.0